Tautomeric equilibria (computed, gas phase, 298.15 K, ±0.4 kcal/mol)

tautomer A: tautomer B | ΔH (A to B) (kcal/mol) | ΔG (A to B) (kcal/mol) | B at equilibrium (%)
N#CC1C=C(O)N(CO)C1: N#CC1CC(=O)N(CO)C1 | -26.1 | -26.8 | >99
N#CC1C=C(O)N(F)C1: N#CC1CC(=O)N(F)C1 | -14.9 | -14.8 | >99
N#CC1C=C(O)N(N)C1: N#CC1CC(=O)N(N)C1 | -22.6 | -23.3 | >99
N#CC1C=C(O)N([N+](=O)[O-])C1: N#CC1CC(=O)N([N+](=O)[O-])C1 | -14.0 | -14.6 | >99
N#CC1C=C(O)N(c2ccccc2)C1: N#CC1CC(=O)N(c2ccccc2)C1 | -27.2 | -27.0 | >99
N#CC1CN=C(O)C1: N#CC1CNC(=O)C1 | -10.3 | -10.4 | >99
N#CC1C=C(O)NC1: N#CC1CNC(=O)C1 | -25.0 | -25.0 | >99